**Calculated geometry of CSc1ccc([C@H](C)[C@@H](F)OC#N)nc1, C10H11FN2OS (gas phase, Å, at the energy minimum)**

Rotational constants (GHz): 1.130, 0.273, 0.246

26
CSc1ccc([C@H](C)[C@@H](F)OC#N)nc1 C10H11FN2OS
N 3.414 -1.849 0.149
C -1.768 0.857 -4.241
C -1.018 1.686 -0.313
F 2.356 -0.463 3.418
C 0.583 -0.740 1.884
H -1.281 -1.435 2.703
N -0.481 1.112 0.755
H 0.365 -1.827 -0.633
H -2.317 -0.063 -4.051
C 3.106 -0.886 0.718
H -2.230 1.377 -5.076
C 1.765 0.094 2.327
S -1.882 1.984 -2.848
C -1.124 1.062 -1.564
C -0.442 -0.815 3.013
H -0.821 0.179 3.241
H -0.657 -0.762 -2.620
H 1.499 1.123 2.547
H -1.387 2.697 -0.184
H -0.002 -1.246 3.909
C -0.008 -0.137 0.634
C -0.620 -0.228 -1.683
H 0.957 -1.741 1.658
C -0.051 -0.832 -0.566
O 2.775 0.215 1.311
H -0.732 0.638 -4.488